## Calculated bond strengths (isolated molecules, 298.15 K, machine-learned potential, ±0.5 kcal/mol)

### C#CCC(=O)N(C)CCc1ccccc1

{"bond": "C-C", "radicals_formed": "[C]#C + [CH2]C(=O)N(C)CCc1ccccc1", "bond_dissociation_enthalpy_kcal_per_mol": 121.1}
{"bond": "C-C", "radicals_formed": "C#C[CH2] + CN([C]=O)CCc1ccccc1", "bond_dissociation_enthalpy_kcal_per_mol": 73.8}
{"bond": "C-N", "radicals_formed": "C#CC[C]=O + C[N]CCc1ccccc1", "bond_dissociation_enthalpy_kcal_per_mol": 93.6}
{"bond": "C-N", "radicals_formed": "C#CCC(=O)[N]CCc1ccccc1 + methyl radical ([CH3])", "bond_dissociation_enthalpy_kcal_per_mol": 91.1}
{"bond": "C-N", "radicals_formed": "C#CCC(=O)[N]C + [CH2]Cc1ccccc1", "bond_dissociation_enthalpy_kcal_per_mol": 92.5}
{"bond": "C-C", "radicals_formed": "C#CCC(=O)N([CH2])C + benzyl radical ([CH2]c1ccccc1)", "bond_dissociation_enthalpy_kcal_per_mol": 73.2}
{"bond": "C-C", "radicals_formed": "C#CCC(=O)N(C)C[CH2] + phenyl radical ([c]1ccccc1)", "bond_dissociation_enthalpy_kcal_per_mol": 105.4}
{"bond": "C-H", "radicals_formed": "[C]#CCC(=O)N(C)CCc1ccccc1 + hydrogen atom ([H])", "bond_dissociation_enthalpy_kcal_per_mol": 133.5}
{"bond": "C-H", "radicals_formed": "C#C[CH]C(=O)N(C)CCc1ccccc1 + hydrogen atom ([H])", "bond_dissociation_enthalpy_kcal_per_mol": 87.8}
{"bond": "C-H", "radicals_formed": "C#CCC(=O)N([CH2])CCc1ccccc1 + hydrogen atom ([H])", "bond_dissociation_enthalpy_kcal_per_mol": 92.9}
{"bond": "C-H", "radicals_formed": "C#CCC(=O)N(C)[CH]Cc1ccccc1 + hydrogen atom ([H])", "bond_dissociation_enthalpy_kcal_per_mol": 95.8}
{"bond": "C-H", "radicals_formed": "C#CCC(=O)N(C)C[CH]c1ccccc1 + hydrogen atom ([H])", "bond_dissociation_enthalpy_kcal_per_mol": 89.8}
{"bond": "C-H", "radicals_formed": "C#CCC(=O)N(C)CCc1[c]cccc1 + hydrogen atom ([H])", "bond_dissociation_enthalpy_kcal_per_mol": 112.8}
{"bond": "C-H", "radicals_formed": "C#CCC(=O)N(C)CCc1c[c]ccc1 + hydrogen atom ([H])", "bond_dissociation_enthalpy_kcal_per_mol": 112.4}
{"bond": "C-H", "radicals_formed": "C#CCC(=O)N(C)CCc1cc[c]cc1 + hydrogen atom ([H])", "bond_dissociation_enthalpy_kcal_per_mol": 112.8}

### C#CCC(=O)N(C)CF

{"bond": "C-C", "radicals_formed": "[C]#C + [CH2]C(=O)N(C)CF", "bond_dissociation_enthalpy_kcal_per_mol": 120.4}
{"bond": "C-C", "radicals_formed": "C#C[CH2] + CN([C]=O)CF", "bond_dissociation_enthalpy_kcal_per_mol": 73.8}
{"bond": "C-N", "radicals_formed": "C#CC[C]=O + C[N]CF", "bond_dissociation_enthalpy_kcal_per_mol": 93.1}
{"bond": "C-N", "radicals_formed": "C#CCC(=O)[N]CF + methyl radical ([CH3])", "bond_dissociation_enthalpy_kcal_per_mol": 92.3}
{"bond": "C-N", "radicals_formed": "C#CCC(=O)[N]C + [CH2]F", "bond_dissociation_enthalpy_kcal_per_mol": 95.9}
{"bond": "C-F", "radicals_formed": "C#CCC(=O)N([CH2])C + fluorine atom ([F])", "bond_dissociation_enthalpy_kcal_per_mol": 110.0}
{"bond": "C-H", "radicals_formed": "[C]#CCC(=O)N(C)CF + hydrogen atom ([H])", "bond_dissociation_enthalpy_kcal_per_mol": 133.7}
{"bond": "C-H", "radicals_formed": "C#C[CH]C(=O)N(C)CF + hydrogen atom ([H])", "bond_dissociation_enthalpy_kcal_per_mol": 88.1}
{"bond": "C-H", "radicals_formed": "C#CCC(=O)N([CH2])CF + hydrogen atom ([H])", "bond_dissociation_enthalpy_kcal_per_mol": 95.6}
{"bond": "C-H", "radicals_formed": "C#CCC(=O)N(C)[CH]F + hydrogen atom ([H])", "bond_dissociation_enthalpy_kcal_per_mol": 98.8}

### C#CCC(=O)N(C)CN(C)C

{"bond": "C-C", "radicals_formed": "[C]#C + [CH2]C(=O)N(C)CN(C)C", "bond_dissociation_enthalpy_kcal_per_mol": 120.4}
{"bond": "C-C", "radicals_formed": "C#C[CH2] + CN(C)CN(C)[C]=O", "bond_dissociation_enthalpy_kcal_per_mol": 72.5}
{"bond": "C-N", "radicals_formed": "C#CC[C]=O + C[N]CN(C)C", "bond_dissociation_enthalpy_kcal_per_mol": 92.1}
{"bond": "C-N", "radicals_formed": "C#CCC(=O)[N]CN(C)C + methyl radical ([CH3])", "bond_dissociation_enthalpy_kcal_per_mol": 88.6}
{"bond": "C-N", "radicals_formed": "C#CCC(=O)[N]C + [CH2]N(C)C", "bond_dissociation_enthalpy_kcal_per_mol": 84.3}
{"bond": "C-N", "radicals_formed": "C#CCC(=O)N([CH2])C + C[N]C", "bond_dissociation_enthalpy_kcal_per_mol": 75.6}
{"bond": "C-N", "radicals_formed": "C#CCC(=O)N(C)C[N]C + methyl radical ([CH3])", "bond_dissociation_enthalpy_kcal_per_mol": 79.6}
{"bond": "C-H", "radicals_formed": "[C]#CCC(=O)N(C)CN(C)C + hydrogen atom ([H])", "bond_dissociation_enthalpy_kcal_per_mol": 133.5}
{"bond": "C-H", "radicals_formed": "C#C[CH]C(=O)N(C)CN(C)C + hydrogen atom ([H])", "bond_dissociation_enthalpy_kcal_per_mol": 87.5}
{"bond": "C-H", "radicals_formed": "C#CCC(=O)N([CH2])CN(C)C + hydrogen atom ([H])", "bond_dissociation_enthalpy_kcal_per_mol": 93.1}
{"bond": "C-H", "radicals_formed": "C#CCC(=O)N(C)[CH]N(C)C + hydrogen atom ([H])", "bond_dissociation_enthalpy_kcal_per_mol": 91.2}
{"bond": "C-H", "radicals_formed": "C#CCC(=O)N(C)CN([CH2])C + hydrogen atom ([H])", "bond_dissociation_enthalpy_kcal_per_mol": 91.9}